**Reaction energies, calculated (isolated molecules, 298.15 K, ±0.6 kcal/mol)**

| reaction | ΔH (kcal/mol) |
| --- | --- |
| CC(F)CCN(C)C + ClCl (chlorine) ⇌ CN(C)CCC(F)CCl + Cl (hydrogen chloride) | -27.3 |
| CC(F)CCN(C)C + ClCl (chlorine) ⇌ CC(F)C(Cl)CN(C)C + Cl (hydrogen chloride) | -29.1 |
| CC(F)CCN(C)C + C (methane) ⇌ CCCN(C)C + CCF | 7.6 |
| CC(F)CCN(C)C + C (methane) ⇌ CC(C)F + CCN(C)C | 2.8 |
| O=CCCC(=O)CCO + C (methane) ⇌ CCCO (1-propanol) + O=CCCC=O | 12.5 |
| O=CCCC(=O)CCO + CN (methylamine) ⇌ CN=C(CCO)CCC=O + O (water) | 1.4 |
| O=CCCC(=O)CCO + C#N (hydrogen cyanide) ⇌ N#CC(O)CCC(=O)CCO | -12.1 |
| O=CCCC(=O)CCO + NO (hydroxylamine) ⇌ O=C(CCO)CCC=NO + O (water) | -12.3 |
| COc1nc(Cl)cs1 + ClCl (chlorine) ⇌ COc1nc(Cl)c(Cl)s1 + Cl (hydrogen chloride) | -23.8 |
| COc1nc(Cl)cs1 + ClCl (chlorine) ⇌ ClCOc1nc(Cl)cs1 + Cl (hydrogen chloride) | -27.8 |
| COc1nc(Cl)cs1 + O[N+](=O)[O-] (nitric acid) ⇌ COc1nc(Cl)c([N+](=O)[O-])s1 + O (water) | -22.2 |